Calculated effects of one substituent (gas phase, 298.15 K, machine-learned potential, ±0.02 eV)

Bond dissociation enthalpy

| substituent | molecule | product | bond dissociation enthalpy (eV) |
| --- | --- | --- | --- |
| dimethoxyphosphoryl | COP(=O)(CCCCC#N)OC | COP(=O)(C[CH]CCC#N)OC + [H] | 4.194 |
| bromo | N#CCCCCBr | N#CCC[CH]CBr + [H] | 4.202 |
| methylsulfonyl | CS(=O)(=O)CCCCC#N | CS(=O)(=O)C[CH]CCC#N + [H] | 4.240 |
| benzyl | N#CCCCCCc1ccccc1 | N#CCC[CH]CCc1ccccc1 + [H] | 4.244 |
| methylthio | CSCCCCC#N | CSC[CH]CCC#N + [H] | 4.245 |
| tert-butyl | CC(C)(C)CCCCC#N | CC(C)(C)C[CH]CCC#N + [H] | 4.256 |
| mercapto | N#CCCCCS | N#CCC[CH]CS + [H] | 4.262 |
| hydroxymethyl | N#CCCCCCO | N#CCC[CH]CCO + [H] | 4.270 |
| isopropyl | CC(C)CCCCC#N | CC(C)C[CH]CCC#N + [H] | 4.283 |
| nitroamino | N#CCCCCN[N+](=O)[O-] | N#CCC[CH]CN[N+](=O)[O-] + [H] | 4.286 |
| chloro | N#CCCCCCl | N#CCC[CH]CCl + [H] | 4.289 |
| aminomethyl | N#CCCCCCN | N#CCC[CH]CCN + [H] | 4.290 |
| dimethylamino | CN(C)CCCCC#N | CN(C)C[CH]CCC#N + [H] | 4.296 |
| acetyl | CC(=O)CCCCC#N | CC(=O)C[CH]CCC#N + [H] | 4.296 |
| H | CCCCC#N | C[CH]CCC#N + [H] | 4.298 |
| ethyl | CCCCCCC#N | CCC[CH]CCC#N + [H] | 4.305 |
| amino | N#CCCCCN | N#CCC[CH]CN + [H] | 4.307 |
| acetamido | CC(=O)NCCCCC#N | CC(=O)NC[CH]CCC#N + [H] | 4.308 |
| methyl | CCCCCC#N | CC[CH]CCC#N + [H] | 4.308 |
| sulfooxy | N#CCCCCOS(=O)(=O)O | N#CCC[CH]COS(=O)(=O)O + [H] | 4.312 |
| phosphonooxy | N#CCCCCOP(=O)(O)O | N#CCC[CH]COP(=O)(O)O + [H] | 4.313 |
| carboxy | N#CCCCCC(=O)O | N#CCC[CH]CC(=O)O + [H] | 4.315 |
| cyclopropyl | N#CCCCCC1CC1 | N#CCC[CH]CC1CC1 + [H] | 4.319 |
| phenyl | N#CCCCCc1ccccc1 | N#CCC[CH]Cc1ccccc1 + [H] | 4.320 |
| acetoxy | CC(=O)OCCCCC#N | CC(=O)OC[CH]CCC#N + [H] | 4.323 |
| azidocarbonyl | N#CCCCCC(=O)N=[N+]=[N-] | N#CCC[CH]CC(=O)N=[N+]=[N-] + [H] | 4.324 |
| hydroperoxy | N#CCCCCOO | N#CCC[CH]COO + [H] | 4.331 |
| trifluoromethyl | N#CCCCCC(F)(F)F | N#CCC[CH]CC(F)(F)F + [H] | 4.332 |
| vinyl | C=CCCCCC#N | C=CC[CH]CCC#N + [H] | 4.333 |
| dimethoxyphosphoryloxy | COP(=O)(OC)OCCCCC#N | COP(=O)(OC)OC[CH]CCC#N + [H] | 4.334 |
| nitro | N#CCCCC[N+](=O)[O-] | N#CCC[CH]C[N+](=O)[O-] + [H] | 4.339 |
| methoxycarbonyl | COC(=O)CCCCC#N | COC(=O)C[CH]CCC#N + [H] | 4.339 |
| carbamoyl | N#CCCCCC(N)=O | N#CCC[CH]CC(N)=O + [H] | 4.340 |
| hydroxy | N#CCCCCO | N#CCC[CH]CO + [H] | 4.343 |
| methoxy | COCCCCC#N | COC[CH]CCC#N + [H] | 4.343 |
| formyl | N#CCCCCC=O | N#CCC[CH]CC=O + [H] | 4.345 |
| nitrosooxy | N#CCCCCON=O | N#CCC[CH]CON=O + [H] | 4.352 |
| cyano | N#CCCCCC#N | N#CC[CH]CCC#N + [H] | 4.358 |
| ethynyl | C#CCCCCC#N | C#CC[CH]CCC#N + [H] | 4.360 |
| fluoro | N#CCCCCF | N#CCC[CH]CF + [H] | 4.362 |

Deprotonation enthalpy

| substituent | molecule | product | deprotonation enthalpy (eV) |
| --- | --- | --- | --- |
| nitro | CC(=O)CC(=O)NC[N+](=O)[O-] | CC(=O)CC(=O)N[CH-][N+](=O)[O-] | 14.873 |
| formyl | CC(=O)CC(=O)NCC=O | CC(=O)CC(=O)N[CH-]C=O | 15.013 |
| acetyl | CC(=O)CNC(=O)CC(C)=O | CC(=O)[CH-]NC(=O)CC(C)=O | 15.124 |
| carboxy | CC(=O)CC(=O)NCC(=O)O | CC(=O)CC(=O)N[CH-]C(=O)O | 15.223 |
| cyano | CC(=O)CC(=O)NCC#N | CC(=O)CC(=O)N[CH-]C#N | 15.407 |
| methoxycarbonyl | COC(=O)CNC(=O)CC(C)=O | COC(=O)[CH-]NC(=O)CC(C)=O | 15.437 |
| methylsulfonyl | CC(=O)CC(=O)NCS(C)(=O)=O | CC(=O)CC(=O)N[CH-]S(C)(=O)=O | 15.532 |
| carbamoyl | CC(=O)CC(=O)NCC(N)=O | CC(=O)CC(=O)N[CH-]C(N)=O | 15.567 |